Deprotonation enthalpy by substituent (calculated, gas phase, 298.15 K, from a machine-learned potential, ±0.6 kcal/mol)

substituent,molecule,product,deprotonation enthalpy (kcal/mol)
ethyl,CCCC(=O)NCc1ccc(N)cc1,CC[CH-]C(=O)NCc1ccc(N)cc1,373.2
dimethylamino,CN(C)CC(=O)NCc1ccc(N)cc1,CN(C)[CH-]C(=O)NCc1ccc(N)cc1,373.5
difluoromethyl,Nc1ccc(CNC(=O)CC(F)F)cc1,Nc1ccc(CNC(=O)[CH-]C(F)F)cc1,356.7
cyclopropyl,Nc1ccc(CNC(=O)CC2CC2)cc1,Nc1ccc(CNC(=O)[CH-]C2CC2)cc1,371.7
H,CC(=O)NCc1ccc(N)cc1,[CH2-]C(=O)NCc1ccc(N)cc1,374.2
tert-butyl,CC(C)(C)CC(=O)NCc1ccc(N)cc1,CC(C)(C)[CH-]C(=O)NCc1ccc(N)cc1,371.3